**Conformers, calculated (isolated molecules, atoms numbered as in the SMILES, hydrogens last, from a machine-learned potential, ±0.4 kJ/mol)**

Cc1ccc(NO)cc1[N+](=O)[O-]:

conformer: shape | ΔE (kJ/mol)
1: C4-C5-N6-O7 -159°; C5-N6-O7-H19 -121°; C8-C9-N10-O11 30° | 0.0
2: C4-C5-N6-O7 -27°; C5-N6-O7-H19 124°; C8-C9-N10-O11 -153° | 0.2

Cc1ccc(NO)nc1:

1: C4-C5-N6-O7 -33°; C5-N6-O7-H16 125° | 0.0
2: C4-C5-N6-O7 170°; C5-N6-O7-H16 6°; hydrogen bond O7-H···N8 1.89 Å | 4.1
3: C4-C5-N6-O7 32°; C5-N6-O7-H16 57° | 10.8

Cc1ccc(NS(=O)(=O)[C@@]2(S(C)(=O)=O)CCCCC[C@@H]2N(C)C)[nH]1:

1: C4-C5-N6-S7 124°; C5-N6-S7-O8 151°; N6-S7-C10-S11 53°; S7-C10-S11-C12 43°; C19-C20-N21-C22 97°; hydrogen bond N6-H···N21 2.03 Å | 0.0
2: C4-C5-N6-S7 130°; C5-N6-S7-O8 168°; N6-S7-C10-S11 -64°; S7-C10-S11-C12 -69°; C19-C20-N21-C22 -47°; hydrogen bond N6-H···O13 2.08 Å; hydrogen bond N24-H···O9 2.26 Å | 4.7
3: C4-C5-N6-S7 131°; C5-N6-S7-O8 61°; N6-S7-C10-S11 71°; S7-C10-S11-C12 -39°; C19-C20-N21-C22 -39°; hydrogen bond N6-H···N21 1.80 Å; hydrogen bond N24-H···O8 2.29 Å | 18.1
4: C4-C5-N6-S7 -159°; C5-N6-S7-O8 -152°; N6-S7-C10-S11 -178°; S7-C10-S11-C12 -46°; C19-C20-N21-C22 106°; hydrogen bond N24-H···O9 2.07 Å | 19.6
5: C4-C5-N6-S7 -89°; C5-N6-S7-O8 128°; N6-S7-C10-S11 73°; S7-C10-S11-C12 71°; C19-C20-N21-C22 96°; hydrogen bond N24-H···O14 1.93 Å | 26.3

Cc1ccc(NS(=O)(=O)[C@@]2(S(C)(=O)=O)CCCCC[C@H]2N(C)C)[nH]1:

1: C4-C5-N6-S7 132°; C5-N6-S7-O8 38°; N6-S7-C10-S11 -66°; S7-C10-S11-C12 -68°; C19-C20-N21-C22 40°; hydrogen bond N6-H···O14 2.14 Å; hydrogen bond N24-H···O8 2.24 Å | 0.0
2: C4-C5-N6-S7 -74°; C5-N6-S7-O8 9°; N6-S7-C10-S11 52°; S7-C10-S11-C12 50°; C19-C20-N21-C22 -105°; hydrogen bond N6-H···N21 1.99 Å; hydrogen bond N24-H···O13 1.99 Å | 7.2
3: C4-C5-N6-S7 124°; C5-N6-S7-O8 15°; N6-S7-C10-S11 48°; S7-C10-S11-C12 51°; C19-C20-N21-C22 -102°; hydrogen bond N6-H···N21 2.05 Å | 15.8
4: C4-C5-N6-S7 -65°; C5-N6-S7-O8 43°; N6-S7-C10-S11 -65°; S7-C10-S11-C12 -65°; C19-C20-N21-C22 -86°; hydrogen bond N6-H···O13 2.26 Å | 16.7
5: C4-C5-N6-S7 -112°; C5-N6-S7-O8 -14°; N6-S7-C10-S11 41°; S7-C10-S11-C12 -67°; C19-C20-N21-C22 31°; hydrogen bond N24-H···O13 2.04 Å | 29.7

Cc1ccc(Nc2cc(OCNO)no2)c(C(=O)NO)c1N:

1: C4-C5-N6-C7 -24°; C5-N6-C7-C8 -12°; C8-C9-O10-C11 -178°; C9-O10-C11-N12 -68°; O10-C11-N12-O13 -57°; hydrogen bond N6-H···O18 1.82 Å; hydrogen bond N12-H···N14 2.29 Å; hydrogen bond O20-H···O18 1.89 Å | 0.0
2: C4-C5-N6-C7 -11°; C5-N6-C7-C8 167°; C8-C9-O10-C11 -179°; C9-O10-C11-N12 -179°; O10-C11-N12-O13 -64°; hydrogen bond N6-H···O18 1.78 Å; hydrogen bond O20-H···O18 1.88 Å | 11.3
3: C4-C5-N6-C7 25°; C5-N6-C7-C8 10°; C8-C9-O10-C11 172°; C9-O10-C11-N12 74°; O10-C11-N12-O13 174°; hydrogen bond N6-H···O18 1.83 Å; hydrogen bond O20-H···O18 1.89 Å | 16.4
4: C4-C5-N6-C7 -117°; C5-N6-C7-C8 -10°; C8-C9-O10-C11 -179°; C9-O10-C11-N12 176°; O10-C11-N12-O13 -64°; hydrogen bond N22-H···O18 2.01 Å | 22.8
5: C4-C5-N6-C7 114°; C5-N6-C7-C8 -170°; C8-C9-O10-C11 -174°; C9-O10-C11-N12 77°; O10-C11-N12-O13 86°; hydrogen bond O20-H···O18 1.93 Å; hydrogen bond N22-H···O18 1.93 Å | 27.3

Cc1ccc(O)c([C@@H](C)P(C)C)c1C(=O)[C@@H]1NCCCCO1:

1: C4-C5-O6-H28 154°; C5-C7-C8-C9 -67°; C7-C8-P10-C11 168°; C7-C13-C14-O15 71°; C13-C14-C16-N17 154° | 0.0
2: C4-C5-O6-H28 156°; C5-C7-C8-C9 -70°; C7-C8-P10-C11 65°; C7-C13-C14-O15 -82°; C13-C14-C16-N17 150°; hydrogen bond N17-H···O15 2.16 Å | 8.7
3: C4-C5-O6-H28 152°; C5-C7-C8-C9 -64°; C7-C8-P10-C11 65°; C7-C13-C14-O15 82°; C13-C14-C16-N17 -165°; hydrogen bond N17-H···O15 2.13 Å | 11.9
4: C4-C5-O6-H28 6°; C5-C7-C8-C9 -58°; C7-C8-P10-C11 165°; C7-C13-C14-O15 107°; C13-C14-C16-N17 140° | 19.3
5: C4-C5-O6-H28 -176°; C5-C7-C8-C9 -51°; C7-C8-P10-C11 51°; C7-C13-C14-O15 106°; C13-C14-C16-N17 170° | 21.0